# Bond strengths of O=C(Cc1ccc(F)cc1)SCCl (computed, gas phase, 298.15 K, machine-learned potential, ±0.6 kcal/mol)

| bond | radicals formed | bond dissociation enthalpy (kcal/mol) |
| --- | --- | --- |
| C-C | O=[C]SCCl + [CH2]c1ccc(F)cc1 | 70.6 |
| C-C | [CH2]C(=O)SCCl + Fc1cc[c]cc1 | 98.2 |
| C-F | O=C(Cc1cc[c]cc1)SCCl + [F] | 126.6 |
| C-S | O=[C]Cc1ccc(F)cc1 + [S]CCl | 75.5 |
| C-S | O=C([S])Cc1ccc(F)cc1 + [CH2]Cl | 73.4 |
| C-Cl | [CH2]SC(=O)Cc1ccc(F)cc1 + [Cl] | 75.5 |
| C-H | O=C([CH]c1ccc(F)cc1)SCCl + [H] | 83.0 |
| C-H | O=C(Cc1[c]cc(F)cc1)SCCl + [H] | 113.2 |
| C-H | O=C(Cc1c[c]c(F)cc1)SCCl + [H] | 115.3 |
| C-H | O=C(Cc1ccc(F)cc1)S[CH]Cl + [H] | 94.4 |